**Electron affinities of radicals, computed (isolated molecules, 298.15 K, from a machine-learned potential, ±0.5 kcal/mol)**

| radical | anion | electron affinity (kcal/mol) |
| --- | --- | --- |
| CC(=O)CC[CH]C#N | CC(=O)CC[CH-]C#N | 37.2 |
| CC#CC[CH]S(C)=O | CC#CC[CH-]S(C)=O | 37.8 |
| [CH2]S(=O)CCC#CC | [CH2-]S(=O)CCC#CC | 41.4 |
| CC(=O)CC[CH]C(N)=O | CC(=O)CC[CH-]C(N)=O | 41.5 |
| [CH2]C(=O)CCCBr | [CH2-]C(=O)CCCBr | 48.7 |
| [CH2]C(=O)CCC=O | [CH2-]C(=O)CCC=O | 48.8 |
| CC(=O)[CH]CCBr | CC(=O)[CH-]CCBr | 49.7 |
| CC(=O)[CH]CC=O | CC(=O)[CH-]CC=O | 50.4 |
| CC(=O)[CH]CCC#N | CC(=O)[CH-]CCC#N | 50.7 |
| [CH2]C(=O)CCBr | [CH2-]C(=O)CCBr | 50.9 |
| [CH2]C(=O)CCCC#N | [CH2-]C(=O)CCCC#N | 51.6 |
| CC(=O)C[CH]C=O | CC(=O)C[CH-]C=O | 51.7 |
| CC(=O)[CH]CCC(N)=O | CC(=O)[CH-]CCC(N)=O | 56.5 |
| [CH2]C(=O)CCCC(N)=O | [CH2-]C(=O)CCCC(N)=O | 58.8 |
| CC(=O)CCCC([NH])=O | CC(=O)CCCC([NH-])=O | 72.2 |